## Electron affinities of radicals, calculated (gas phase, 298.15 K, from a machine-learned potential, ±0.6 kcal/mol)

radical: anion; electron affinity (kcal/mol)
CN(C)c1ccc2ccc(C[NH])cc2n1: CN(C)c1ccc2ccc(C[NH-])cc2n1; 26.4